**Effects of one substituent (computed, gas phase, 298.15 K, ±0.02 eV)**

**Bond dissociation enthalpy**

| substituent | molecule | product | bond dissociation enthalpy (eV) |
| --- | --- | --- | --- |
| dimethylamino | CN(C)c1ccc(C#N)cc1 | CN(C)c1c[c]c(C#N)cc1 + [H] | 4.940 |
| hydroxymethyl | N#Cc1ccc(CO)cc1 | N#Cc1[c]cc(CO)cc1 + [H] | 4.948 |
| tert-butyl | CC(C)(C)c1ccc(C#N)cc1 | CC(C)(C)c1c[c]c(C#N)cc1 + [H] | 4.950 |
| cyclopropyl | N#Cc1ccc(C2CC2)cc1 ((4-cyanophenyl)cyclopropane) | N#Cc1[c]cc(C2CC2)cc1 + [H] | 4.955 |
| vinyl | C=Cc1ccc(C#N)cc1 | C=Cc1c[c]c(C#N)cc1 + [H] | 4.966 |
| carbamoyl | N#Cc1ccc(C(N)=O)cc1 | N#Cc1[c]cc(C(N)=O)cc1 + [H] | 4.975 |
| methoxycarbonyl | COC(=O)c1ccc(C#N)cc1 | COC(=O)c1c[c]c(C#N)cc1 + [H] | 4.976 |
| carboxy | N#Cc1ccc(C(=O)O)cc1 | N#Cc1[c]cc(C(=O)O)cc1 + [H] | 4.982 |

**Proton affinity**

| substituent | molecule | product | proton affinity (eV) |
| --- | --- | --- | --- |
| carboxy | CSC(=O)C(=O)C(=O)O | CSC(=O)C(=[OH+])C(=O)O | 7.859 |
| H | CSC(=O)C=O | CSC(=O)C=[OH+] | 8.007 |
| dihydroxyboryl | CSC(=O)C(=O)B(O)O | CSC(=O)C(=[OH+])B(O)O | 8.235 |
| 4-cyanophenyl | CSC(=O)C(=O)c1ccc(C#N)cc1 | CSC(=O)C(=[OH+])c1ccc(C#N)cc1 | 8.285 |
| phenoxy | CSC(=O)C(=O)Oc1ccccc1 | CSC(=O)C(=[OH+])Oc1ccccc1 | 8.344 |
| ethyl | CCC(=O)C(=O)SC | CCC(=[OH+])C(=O)SC | 8.383 |
| propynyl | CC#CC(=O)C(=O)SC | CC#CC(=[OH+])C(=O)SC | 8.654 |